Geometry, computed (isolated molecules, Å, at the energy minimum)

13
C5H4N2O2
H 2.25 1.25 0.35
C -1.59 -0.11 -1.12
N -0.48 -1.02 0.78
O 2.60 0.79 1.13
H -0.51 1.50 -2.08
C -0.53 0.77 -1.28
H -2.43 -0.10 -1.79
H -2.30 -1.71 0.13
N 0.52 0.76 -0.45
O 1.81 -0.87 2.39
C 1.69 -0.13 1.46
C -1.51 -1.00 -0.06
C 0.48 -0.14 0.54

Structure: O=C(O)c1ncccn1

22
C11H7FN2O
C 0.37 3.40 -1.42
H -2.17 1.49 -0.33
H -1.04 -3.84 1.67
C 1.60 -3.32 1.14
H -1.73 3.75 -1.29
H -2.91 -2.19 1.23
C 1.19 1.29 -0.67
N -1.65 -0.74 0.50
N 0.67 -1.24 0.42
C -0.87 -2.86 1.26
O 1.52 -4.43 1.61
C -0.93 3.05 -1.11
H 2.56 -2.87 0.84
F 0.61 4.62 -1.94
C -0.11 0.91 -0.35
C -0.38 -0.43 0.22
C 1.44 2.55 -1.20
C -1.88 -1.95 1.01
C -1.17 1.79 -0.58
H 2.44 2.87 -1.46
H 2.00 0.61 -0.49
C 0.41 -2.44 0.93

Structure: O=Cc1ccnc(-c2ccc(F)cc2)n1

21
C10H7N3O
C -1.89 -2.82 -1.40
C 0.07 0.10 -2.70
H 2.23 3.31 2.10
C 1.62 2.41 2.07
N -0.69 -1.03 -0.35
C 0.05 0.08 -0.43
H 0.24 0.40 4.20
H -1.01 -1.52 -3.66
N 0.45 0.67 -1.56
O -2.29 -3.42 -2.36
H 0.40 0.58 -3.61
H -2.10 -3.14 -0.37
C 1.25 1.86 0.85
C 0.52 0.80 3.24
H 1.56 2.31 -0.08
H -0.51 -0.73 2.12
N 1.27 1.90 3.26
C -1.06 -1.58 -1.51
C 0.47 0.71 0.85
C -0.70 -1.05 -2.74
C 0.10 0.17 2.07

Structure: O=Cc1ccnc(-c2ccncc2)n1

15
C6H5ClN2O
C 0.81 0.86 -1.44
C 0.25 -2.51 -0.21
H 0.30 -2.84 0.82
H 1.27 1.30 -2.32
H 1.05 -2.93 -0.81
H -1.36 1.06 2.55
Cl -1.30 -3.11 -0.88
H 0.21 2.73 -0.51
N -0.30 -0.35 0.73
C 0.27 -1.01 -0.29
C -0.95 1.71 1.76
C -0.31 0.98 0.62
N 0.83 -0.47 -1.36
C 0.24 1.65 -0.46
O -1.02 2.92 1.80

Structure: O=Cc1ccnc(CCl)n1

12
C5H3FN2O
C -1.05 -1.33 -0.49
C 1.43 1.79 0.71
C -0.65 -1.17 0.82
F -0.91 -0.46 -2.65
H -1.69 -2.13 -0.81
C -0.57 -0.37 -1.37
N 0.15 -0.16 1.21
H 1.63 1.77 1.80
C 0.53 0.67 0.25
H -0.96 -1.86 1.59
O 1.89 2.62 -0.02
N 0.21 0.62 -1.04

Structure: O=Cc1nccc(F)n1

27
C12H9N3O3
C 0.73 -2.62 1.85
C 0.43 -0.66 0.46
O 0.29 -3.80 4.24
C 1.73 0.49 -2.87
H -2.66 1.95 -1.40
H 1.43 -2.47 -0.16
C -0.44 -0.68 2.72
O -1.38 3.64 -1.39
H 2.50 0.30 -3.60
N -0.14 -2.66 4.14
C -2.36 2.80 -2.00
C -0.99 2.84 -2.51
C 1.66 -0.25 -1.70
O -0.73 -2.06 5.03
H -3.13 3.33 -2.54
N -0.22 1.05 -1.08
H 1.09 -3.63 2.00
H -0.76 3.38 -3.41
H -0.64 0.97 1.35
C -0.05 1.72 -2.22
C 0.63 0.06 -0.81
H 2.38 -1.03 -1.50
C -0.26 -0.03 1.50
C 0.92 -1.96 0.64
H -0.96 -0.21 3.54
C 0.06 -1.97 2.86
N 0.88 1.49 -3.14

Structure: O=[N+]([O-])c1ccc(-c2ccnc([C@H]3CO3)n2)cc1